## Calculated geometry (gas phase, Å, at the energy minimum)

### c1ccc(CNC2OCCCO2)cc1, C11H15NO2

29
C11H15NO2
C -0.388 -1.174 -2.104
H -1.583 -1.816 0.090
H 3.425 -1.744 -2.192
H -1.456 -1.005 -2.071
C 2.356 -1.584 -2.170
C 0.331 -0.875 -3.258
H 0.895 2.528 1.538
H 2.267 -0.842 -4.185
H -0.456 -1.514 2.270
C -0.180 0.175 1.270
H 0.381 0.540 0.398
O -1.546 0.498 1.073
H -1.213 3.718 1.933
C 1.636 -1.883 -1.021
C 0.255 -1.683 -0.980
H -1.175 2.213 -0.014
C 1.705 -1.078 -3.293
H 0.636 2.564 3.291
H -0.396 -3.048 0.528
O 0.308 0.768 2.435
C -1.713 1.897 0.889
C -0.520 -1.995 0.274
H -2.776 2.065 0.733
N -0.011 -1.224 1.408
C -1.184 2.641 2.101
H -0.180 -0.477 -4.124
H -1.799 2.406 2.969
H 2.139 -2.259 -0.141
C 0.243 2.186 2.351

Rotational constants (GHz): 1.355, 0.391, 0.375

### COC(=O)c1nc(NC(C)(C)C)c2cccnc2n1, C13H16N4O2

35
C13H16N4O2
H -2.516 -0.713 -4.960
H -0.060 -5.329 1.812
C -0.134 1.520 2.520
H -0.232 2.437 -0.533
N -1.674 -1.418 -3.244
C 0.262 -2.952 0.778
C -0.220 0.430 -0.393
C 0.676 2.040 1.335
H 2.585 1.851 2.303
N 0.128 -0.605 0.347
C -1.279 1.268 -2.532
H 2.112 0.423 1.374
O 0.513 -2.786 1.944
H -2.210 1.692 -4.416
O 0.304 -4.129 0.158
H 1.154 3.916 2.273
H 0.318 1.873 3.447
H 1.649 -5.053 1.442
C 2.106 1.509 1.386
H -0.322 3.963 1.309
C -2.047 -0.428 -4.025
H 0.669 -6.096 0.372
N -0.706 -2.151 -1.286
H -1.158 1.893 2.472
H 2.681 1.881 0.537
C -0.863 0.238 -1.671
C -1.081 -1.098 -2.067
H -1.140 2.310 -2.277
N 0.031 1.673 0.061
H 1.267 3.957 0.513
C -0.142 -1.829 -0.152
C 0.692 3.564 1.353
C -1.876 0.936 -3.722
C 0.666 -5.220 1.010
H -0.151 0.433 2.529

Rotational constants (GHz): 0.398, 0.344, 0.193

### O=C(C/C=C/OC(F)(F)F)Nc1nc2csnc2cc1O, C11H8F3N3O3S

29
C11H8F3N3O3S
C -0.818 0.973 -0.938
C -1.974 1.403 -1.699
H 0.026 -3.120 0.361
C -1.324 -1.834 1.586
F 3.594 -1.569 2.695
C 1.627 3.387 -1.986
H 1.095 -1.748 2.894
N -0.314 4.227 -3.317
S 1.253 4.613 -3.075
H -2.137 -2.556 1.625
F 4.288 -3.492 2.014
N 0.353 1.544 -0.981
H 2.599 3.253 -1.542
O -2.966 -0.411 0.615
C -0.029 -2.496 1.244
H -2.692 2.836 -3.091
C 0.481 2.631 -1.791
C -0.595 3.152 -2.572
F 2.953 -3.351 3.699
C -1.849 2.500 -2.506
O -3.130 0.722 -1.701
H -1.270 -1.370 2.574
C 3.255 -2.845 2.504
C -1.788 -0.743 0.634
C 1.057 -2.344 1.992
N -0.815 -0.189 -0.127
H -3.243 0.273 -0.833
H 0.130 -0.474 0.091
O 2.233 -2.971 1.630

Rotational constants (GHz): 0.413, 0.119, 0.095